Proton affinities (calculated, gas phase, 298.15 K, machine-learned potential, ±0.019 eV)

**O=CC1(O)COC(F)O1**

ion formed: atom; proton affinity (eV)
OC1(C=[OH+])COC(F)O1: O; 7.795
O=CC1([OH2+])COC(F)O1: O; 7.755
O=CC1(O)COC(F)[OH+]1: O; 7.648
O=CC1(O)C[OH+]C(F)O1: O; 7.468

**C#Cc1c[nH]cn1**

C#Cc1c[nH]c[nH+]1: N; 9.716

**CC(C)CC=CN**

CC(C)CC=C[NH3+]: N; 9.221

**N#CCC=S**

[NH+]#CCC=S: N; 7.942
N#CCC=[SH+]: S; 7.736